Computed electron affinities of radicals (isolated molecules, 298.15 K, ±0.4 kcal/mol)

radical,anion,electron affinity (kcal/mol)
Cc1csc(C[NH])n1,Cc1csc(C[NH-])n1,30.4
CCC1CCN(C[O])C1,CCC1CCN(C[O-])C1,48.1
OCNC(=S)[N]F,OCNC(=S)[N-]F,76.2
OC[N]C(=S)NF,OC[N-]C(=S)NF,84.9